Calculated reaction enthalpies from bond strengths (gas phase, 298.15 K, bond dissociation enthalpies in kcal/mol, from a machine-learned potential, ±0.5 kcal/mol)

Nc1ccc(-c2ccc(C3CC3)s2)cc1 + OO → Oc1ccc(C2CC2)s1 + Nc1ccc(O)cc1: ΔH -46.4 kcal/mol
  broken: C-C in Nc1ccc(-c2ccc(C3CC3)s2)cc1 124.2, O-O in OO 50.1
  formed: C-O in Oc1ccc(C2CC2)s1 110.2, C-O in Nc1ccc(O)cc1 110.5

O=C(O)c1ccc(C(=O)O)s1 + CCl → C + O=C(O)c1cc(Cl)c(C(=O)O)s1: ΔH -0.5 kcal/mol
  broken: H-C in O=C(O)c1ccc(C(=O)O)s1 117.2, C-Cl in CCl 83.6
  formed: H-C in C 104.7, C-Cl in O=C(O)c1cc(Cl)c(C(=O)O)s1 96.6

O=Cc1ccc(C=O)s1 + [H][H] → O=Cc1cccs1 + C=O: ΔH 0.9 kcal/mol
  broken: C-C in O=Cc1ccc(C=O)s1 102.3, H-H in [H][H] 104.1
  formed: C-H in O=Cc1cccs1 117.4, C-H in C=O 88.1

O=Cc1cccs1 + N → Nc1cccs1 + C=O: ΔH 18.9 kcal/mol
  broken: C-C in O=Cc1cccs1 104.5, N-H in N 107.2
  formed: C-N in Nc1cccs1 104.7, C-H in C=O 88.1